Calculated bonds broken and formed (isolated molecules, 298.15 K, bond dissociation enthalpies in kJ/mol, ±3 kJ/mol):

CC(=O)OCOC(=O)c1cccc(C(F)(F)F)c1 + chlorine, ClCl → O=C(CCl)OCOC(=O)c1cccc(C(F)(F)F)c1 + hydrogen chloride, Cl: ΔH -94.3 kJ/mol
  broken: C-H in CC(=O)OCOC(=O)c1cccc(C(F)(F)F)c1 412.3, Cl-Cl in chlorine, ClCl 242.0
  formed: C-Cl in O=C(CCl)OCOC(=O)c1cccc(C(F)(F)F)c1 317.5, H-Cl in hydrogen chloride, Cl 431.1

CC(=O)OCOC(=O)c1cccc(C2CC2)c1 + hydrogen bromide, Br → CC(=O)OCBr + O=C(O)c1cccc(C2CC2)c1: ΔH 6.3 kJ/mol
  broken: C-O in CC(=O)OCOC(=O)c1cccc(C2CC2)c1 375.7, Br-H in hydrogen bromide, Br 364.7
  formed: C-Br in CC(=O)OCBr 276.8, O-H in O=C(O)c1cccc(C2CC2)c1 457.3

CC(=O)OCOC(=O)c1cccc(O)c1 + hydrogen, [H][H] → methyl acetate, COC(C)=O + O=C(O)c1cccc(O)c1: ΔH -61.4 kJ/mol
  broken: C-O in CC(=O)OCOC(=O)c1cccc(O)c1 378.0, H-H in hydrogen, [H][H] 435.4
  formed: C-H in methyl acetate, COC(C)=O 415.7, O-H in O=C(O)c1cccc(O)c1 459.1